Bond lengths and angles, calculated (gas phase, atoms numbered as in the SMILES, hydrogens last)

O=C(C1CCCCCC1)[C@@H]1SC[C@H]2CCO[C@@H]21

| bond | length (Å) |
| --- | --- |
| O1=C2 | 1.209 |
| C2-C3 | 1.514 |
| C3-C4 | 1.525 |
| C4-C5 | 1.525 |
| C5-C6 | 1.528 |
| C6-C7 | 1.530 |
| C7-C8 | 1.530 |
| C8-C9 | 1.529 |
| C2-C10 | 1.527 |
| C10-S11 | 1.829 |
| S11-C12 | 1.848 |
| C12-C13 | 1.509 |
| C13-C14 | 1.518 |
| C14-C15 | 1.544 |
| C15-O16 | 1.448 |
| O16-C17 | 1.412 |
| C9-C3 | 1.542 |
| C17-C10 | 1.524 |
| C17-C13 | 1.511 |
| C3-H18 | 1.095 |
| C4-H19 | 1.092 |
| C4-H20 | 1.092 |
| C5-H21 | 1.092 |
| C5-H22 | 1.094 |
| C6-H23 | 1.094 |
| C6-H24 | 1.091 |
| C7-H25 | 1.091 |
| C7-H26 | 1.093 |
| C8-H27 | 1.093 |
| C8-H28 | 1.092 |
| C9-H29 | 1.094 |
| C9-H30 | 1.092 |
| C10-H31 | 1.089 |
| C12-H32 | 1.089 |
| C12-H33 | 1.086 |
| C13-H34 | 1.092 |
| C14-H35 | 1.091 |
| C14-H36 | 1.087 |
| C15-H37 | 1.089 |
| C15-H38 | 1.089 |
| C17-H39 | 1.099 |

| angle | value (degrees) |
| --- | --- |
| O1-C2-C3 | 123.2 |
| O1-C2-C10 | 122.4 |
| C3-C2-C10 | 114.4 |
| C2-C3-C4 | 110.7 |
| C2-C3-C9 | 107.0 |
| C4-C3-C9 | 112.4 |
| C3-C4-C5 | 115.1 |
| C4-C5-C6 | 116.3 |
| C5-C6-C7 | 113.1 |
| C6-C7-C8 | 115.5 |
| C7-C8-C9 | 115.7 |
| C8-C9-C3 | 115.1 |
| C2-C10-S11 | 115.8 |
| C2-C10-C17 | 109.4 |

O=C(C1CCCCCC1)[C@@H]1SC[C@H]2CCO[C@H]21

| bond | length (Å) |
| --- | --- |
| O1=C2 | 1.216 |
| C2-C3 | 1.515 |
| C3-C4 | 1.531 |
| C4-C5 | 1.530 |
| C5-C6 | 1.528 |
| C6-C7 | 1.524 |
| C7-C8 | 1.527 |
| C8-C9 | 1.531 |
| C2-C10 | 1.514 |
| C10-S11 | 1.824 |
| S11-C12 | 1.812 |
| C12-C13 | 1.528 |
| C13-C14 | 1.534 |
| C14-C15 | 1.518 |
| C15-O16 | 1.420 |
| O16-C17 | 1.421 |
| C9-C3 | 1.541 |
| C17-C10 | 1.522 |
| C17-C13 | 1.551 |
| C3-H18 | 1.094 |
| C4-H19 | 1.093 |
| C4-H20 | 1.090 |
| C5-H21 | 1.092 |
| C5-H22 | 1.091 |
| C6-H23 | 1.095 |
| C6-H24 | 1.092 |
| C7-H25 | 1.092 |
| C7-H26 | 1.094 |
| C8-H27 | 1.094 |
| C8-H28 | 1.091 |
| C9-H29 | 1.091 |
| C9-H30 | 1.094 |
| C10-H31 | 1.088 |
| C12-H32 | 1.088 |
| C12-H33 | 1.089 |
| C13-H34 | 1.089 |
| C14-H35 | 1.090 |
| C14-H36 | 1.088 |
| C15-H37 | 1.096 |
| C15-H38 | 1.087 |
| C17-H39 | 1.093 |

| angle | value (degrees) |
| --- | --- |
| O1-C2-C3 | 122.8 |
| O1-C2-C10 | 120.2 |
| C3-C2-C10 | 117.0 |
| C2-C3-C4 | 111.5 |
| C2-C3-C9 | 106.7 |
| C4-C3-C9 | 115.2 |
| C3-C4-C5 | 116.4 |
| C4-C5-C6 | 113.2 |
| C5-C6-C7 | 115.7 |
| C6-C7-C8 | 115.6 |
| C7-C8-C9 | 113.1 |
| C8-C9-C3 | 114.7 |
| C2-C10-S11 | 105.6 |
| C2-C10-C17 | 112.9 |

CC(C)(CF)c1cnnc(CO)n1

| bond | length (Å) |
| --- | --- |
| C1-C2 | 1.530 |
| C2-C3 | 1.526 |
| C2-C4 | 1.526 |
| C4-F5 | 1.388 |
| C2-C6 | 1.517 |
| C6:C7 | 1.411 |
| C7:N8 | 1.319 |
| N8:N9 | 1.339 |
| N9:C10 | 1.320 |
| C10-C11 | 1.502 |
| C11-O12 | 1.401 |
| C10:N13 | 1.345 |
| N13:C6 | 1.319 |
| C1-H14 | 1.090 |
| C1-H15 | 1.087 |
| C1-H16 | 1.089 |
| C3-H17 | 1.088 |
| C3-H18 | 1.090 |
| C3-H19 | 1.088 |
| C4-H20 | 1.090 |
| C4-H21 | 1.090 |
| C7-H22 | 1.079 |
| C11-H23 | 1.093 |
| C11-H24 | 1.093 |
| O12-H25 | 0.965 |

| angle | value (degrees) |
| --- | --- |
| C1-C2-C3 | 110.0 |
| C1-C2-C4 | 109.8 |
| C1-C2-C6 | 110.5 |
| C3-C2-C4 | 107.0 |
| C3-C2-C6 | 110.9 |
| C4-C2-C6 | 108.7 |
| C2-C4-F5 | 111.1 |
| C2-C6-C7 | 122.0 |
| C2-C6-N13 | 118.9 |
| C7-C6-N13 | 119.0 |
| C6-C7-N8 | 122.4 |
| C7-N8-N9 | 118.0 |
| N8-N9-C10 | 118.6 |
| N9-C10-C11 | 116.6 |

CC(=O)N[C@@H]1CC[C@@H]([C@@H](N)C(F)F)C[C@@H]1Cc1nnns1

| bond | length (Å) |
| --- | --- |
| C1-C2 | 1.508 |
| C2=O3 | 1.222 |
| C2-N4 | 1.359 |
| N4-C5 | 1.449 |
| C5-C6 | 1.520 |
| C6-C7 | 1.525 |
| C7-C8 | 1.531 |
| C8-C9 | 1.531 |
| C9-N10 | 1.462 |
| C9-C11 | 1.523 |
| C11-F12 | 1.361 |
| C11-F13 | 1.356 |
| C8-C14 | 1.532 |
| C14-C15 | 1.531 |
| C15-C16 | 1.538 |
| C16-C17 | 1.493 |
| C17:N18 | 1.313 |
| N18:N19 | 1.355 |
| N19:N20 | 1.277 |
| N20:S21 | 1.682 |
| C15-C5 | 1.536 |
| S21:C17 | 1.699 |
| C1-H22 | 1.088 |
| C1-H23 | 1.089 |
| C1-H24 | 1.087 |
| N4-H25 | 1.005 |
| C5-H26 | 1.093 |
| C6-H27 | 1.091 |
| C6-H28 | 1.094 |
| C7-H29 | 1.088 |
| C7-H30 | 1.095 |
| C8-H31 | 1.093 |
| C9-H32 | 1.099 |
| N10-H33 | 1.009 |
| N10-H34 | 1.012 |
| C11-H35 | 1.091 |
| C14-H36 | 1.095 |
| C14-H37 | 1.091 |
| C15-H38 | 1.093 |
| C16-H39 | 1.088 |
| C16-H40 | 1.092 |

| angle | value (degrees) |
| --- | --- |
| C1-C2-O3 | 122.3 |
| C1-C2-N4 | 115.9 |
| O3-C2-N4 | 121.8 |
| C2-N4-C5 | 121.4 |
| N4-C5-C6 | 110.2 |
| N4-C5-C15 | 113.2 |
| C6-C5-C15 | 111.5 |
| C5-C6-C7 | 111.3 |
| C6-C7-C8 | 112.4 |
| C7-C8-C9 | 112.0 |
| C7-C8-C14 | 109.4 |
| C9-C8-C14 | 110.4 |
| C8-C9-N10 | 110.4 |
| C8-C9-C11 | 113.2 |

CC(=O)N[C@@H]1CC[C@@H]([C@@H](N)C(F)F)C[C@H]1Cc1nnns1

| bond | length (Å) |
| --- | --- |
| C1-C2 | 1.508 |
| C2=O3 | 1.220 |
| C2-N4 | 1.360 |
| N4-C5 | 1.451 |
| C5-C6 | 1.523 |
| C6-C7 | 1.525 |
| C7-C8 | 1.528 |
| C8-C9 | 1.531 |
| C9-N10 | 1.453 |
| C9-C11 | 1.519 |
| C11-F12 | 1.361 |
| C11-F13 | 1.363 |
| C8-C14 | 1.526 |
| C14-C15 | 1.525 |
| C15-C16 | 1.531 |
| C16-C17 | 1.494 |
| C17:N18 | 1.312 |
| N18:N19 | 1.355 |
| N19:N20 | 1.278 |
| N20:S21 | 1.679 |
| C15-C5 | 1.530 |
| S21:C17 | 1.696 |
| C1-H22 | 1.088 |
| C1-H23 | 1.087 |
| C1-H24 | 1.088 |
| N4-H25 | 1.005 |
| C5-H26 | 1.093 |
| C6-H27 | 1.091 |
| C6-H28 | 1.096 |
| C7-H29 | 1.090 |
| C7-H30 | 1.095 |
| C8-H31 | 1.097 |
| C9-H32 | 1.095 |
| N10-H33 | 1.011 |
| N10-H34 | 1.013 |
| C11-H35 | 1.088 |
| C14-H36 | 1.098 |
| C14-H37 | 1.089 |
| C15-H38 | 1.096 |
| C16-H39 | 1.090 |
| C16-H40 | 1.090 |

| angle | value (degrees) |
| --- | --- |
| C1-C2-O3 | 121.9 |
| C1-C2-N4 | 115.7 |
| O3-C2-N4 | 122.4 |
| C2-N4-C5 | 122.6 |
| N4-C5-C6 | 109.6 |
| N4-C5-C15 | 112.5 |
| C6-C5-C15 | 110.5 |
| C5-C6-C7 | 112.3 |
| C6-C7-C8 | 111.3 |
| C7-C8-C9 | 113.5 |
| C7-C8-C14 | 109.7 |
| C9-C8-C14 | 109.8 |
| C8-C9-N10 | 109.7 |
| C8-C9-C11 | 112.2 |

CC(=O)N[C@@H]1CC[C@@H]([C@H](N)C(F)F)C[C@@H]1Cc1nnns1

| bond | length (Å) |
| --- | --- |
| C1-C2 | 1.508 |
| C2=O3 | 1.221 |
| C2-N4 | 1.359 |
| N4-C5 | 1.449 |
| C5-C6 | 1.521 |
| C6-C7 | 1.526 |
| C7-C8 | 1.530 |
| C8-C9 | 1.532 |
| C9-N10 | 1.458 |
| C9-C11 | 1.512 |
| C11-F12 | 1.358 |
| C11-F13 | 1.364 |
| C8-C14 | 1.530 |
| C14-C15 | 1.530 |
| C15-C16 | 1.538 |
| C16-C17 | 1.493 |
| C17:N18 | 1.313 |
| N18:N19 | 1.355 |
| N19:N20 | 1.277 |
| N20:S21 | 1.682 |
| C15-C5 | 1.538 |
| S21:C17 | 1.699 |
| C1-H22 | 1.089 |
| C1-H23 | 1.086 |
| C1-H24 | 1.089 |
| N4-H25 | 1.005 |
| C5-H26 | 1.093 |
| C6-H27 | 1.091 |
| C6-H28 | 1.095 |
| C7-H29 | 1.092 |
| C7-H30 | 1.091 |
| C8-H31 | 1.094 |
| C9-H32 | 1.099 |
| N10-H33 | 1.012 |
| N10-H34 | 1.010 |
| C11-H35 | 1.088 |
| C14-H36 | 1.093 |
| C14-H37 | 1.094 |
| C15-H38 | 1.093 |
| C16-H39 | 1.089 |
| C16-H40 | 1.092 |

| angle | value (degrees) |
| --- | --- |
| C1-C2-O3 | 122.6 |
| C1-C2-N4 | 115.6 |
| O3-C2-N4 | 121.7 |
| C2-N4-C5 | 121.4 |
| N4-C5-C6 | 110.1 |
| N4-C5-C15 | 113.1 |
| C6-C5-C15 | 111.9 |
| C5-C6-C7 | 111.2 |
| C6-C7-C8 | 111.5 |
| C7-C8-C9 | 113.8 |
| C7-C8-C14 | 109.9 |
| C9-C8-C14 | 110.5 |
| C8-C9-N10 | 112.0 |
| C8-C9-C11 | 111.7 |